# Bond strengths (computed, isolated molecules, 298.15 K, some bonds left out, from a machine-learned potential, ±0.4 kcal/mol)

## N#CCC(=O)Br

| bond | radicals formed | bond dissociation enthalpy (kcal/mol) |
| --- | --- | --- |
| C-C | [C]#N + [CH2]C(=O)Br | 110.1 |
| C-Br | N#CC[C]=O + [Br] (bromine atom) | 68.1 |
| C-H | N#C[CH]C(=O)Br + [H] (hydrogen atom) | 90.7 |

## O=C(Br)CBr

| bond | radicals formed | bond dissociation enthalpy (kcal/mol) |
| --- | --- | --- |
| C-Br | O=[C]CBr + [Br] (bromine atom) | 65.8 |
| C-Br | [CH2]C(=O)Br + [Br] (bromine atom) | 60.9 |
| C-H | O=C(Br)[CH]Br + [H] (hydrogen atom) | 90.6 |

## O=C(Br)CC(F)(F)F

| bond | radicals formed | bond dissociation enthalpy (kcal/mol) |
| --- | --- | --- |
| C-Br | O=[C]CC(F)(F)F + [Br] (bromine atom) | 67.8 |
| C-C | [CH2]C(=O)Br + F[C](F)F | 91.0 |
| C-F | O=C(Br)C[C](F)F + [F] (fluorine atom) | 126.5 |
| C-H | O=C(Br)[CH]C(F)(F)F + [H] (hydrogen atom) | 99.7 |

## O=C(Br)CCCO

| bond | radicals formed | bond dissociation enthalpy (kcal/mol) |
| --- | --- | --- |
| C-Br | O=[C]CCCO + [Br] (bromine atom) | 70.0 |
| C-C | [CH2]C(=O)Br + [CH2]CO | 86.8 |
| C-C | [CH2]CC(=O)Br + [CH2]O | 87.7 |
| C-O | [CH2]CCC(=O)Br + [OH] (hydroxyl radical) | 95.0 |
| C-H | O=C(Br)[CH]CCO + [H] (hydrogen atom) | 93.5 |
| C-H | O=C(Br)C[CH]CO + [H] (hydrogen atom) | 100.0 |
| C-H | O=C(Br)CC[CH]O + [H] (hydrogen atom) | 94.5 |
| O-H | [O]CCCC(=O)Br + [H] (hydrogen atom) | 105.3 |